## Bond dissociation enthalpy by substituent, calculated (gas phase, 298.15 K, ±2 kJ/mol)

substituent: molecule, product, bond dissociation enthalpy (kJ/mol)
- dihydroxyboryl: O=C(CCC(=O)C(F)F)B(O)O, O=C(C[CH]C(=O)C(F)F)B(O)O + [H], 376.8
- H: O=CCCC(=O)C(F)F, O=CC[CH]C(=O)C(F)F + [H], 386.0
- 4-chlorophenyl: O=C(CCC(=O)C(F)F)c1ccc(Cl)cc1, O=C(C[CH]C(=O)C(F)F)c1ccc(Cl)cc1 + [H], 387.0
- acetyl: CC(=O)C(=O)CCC(=O)C(F)F, CC(=O)C(=O)C[CH]C(=O)C(F)F + [H], 391.4
- acetoxy: CC(=O)OC(=O)CCC(=O)C(F)F, CC(=O)OC(=O)C[CH]C(=O)C(F)F + [H], 392.9

- cyano: N#CCOCc1ccco1, N#C[CH]OCc1ccco1 + [H], 365.4
- methoxycarbonyl: COC(=O)COCc1ccco1, COC(=O)[CH]OCc1ccco1 + [H], 372.0
- nitro: O=[N+]([O-])COCc1ccco1, O=[N+]([O-])[CH]OCc1ccco1 + [H], 389.3
- H: COCc1ccco1, [CH2]OCc1ccco1 + [H], 403.7
- methoxy: COCOCc1ccco1, CO[CH]OCc1ccco1 + [H], 411.9